Isomers (computed, gas phase, 298.15 K, from a machine-learned potential, ±0.01 eV)

**C4H5NO4S**

isomer: enthalpy above the lowest of these (eV)
- O=C1O[C@H]([N+](=O)[O-])C[C@H]1S: 0.000
- O=C1O[C@H]([N+](=O)[O-])C[C@@H]1S: 0.053

**C14H23NO**

- CC(C)C[C@H]1C[C@H](C)CCCc2oncc21: 0.000
- CC(C)C[C@H]1C[C@@H](C)CCCc2oncc21: 0.045